Conformers of C=C(c1ccc(B(O)O)cc1)C(F)F (calculated, gas phase, atoms numbered as in the SMILES, hydrogens last, ±0.004 eV)

{"conformer": "1", "shape": "C1-C2-C3-C4 147°; C5-C6-B7-O8 175°; C6-B7-O8-H19 -1°; C6-B7-O9-H20 180°; C1-C2-C12-F13 -102°", "delta_e_ev": 0.000}
{"conformer": "2", "shape": "C1-C2-C3-C4 -34°; C5-C6-B7-O8 0°; C6-B7-O8-H19 -180°; C6-B7-O9-H20 180°; C1-C2-C12-F13 134°", "delta_e_ev": 0.073}
{"conformer": "3", "shape": "C1-C2-C3-C4 32°; C5-C6-B7-O8 152°; C6-B7-O8-H19 -5°; C6-B7-O9-H20 -6°; C1-C2-C12-F13 -14°", "delta_e_ev": 0.115}